Computed isomers of C18H23ClO3S (isolated molecules, 298.15 K, ±1.4 kJ/mol)

| isomer | enthalpy above the lowest of these (kJ/mol) |
| --- | --- |
| COC(=O)[C@H]1C[C@H]2CSC[C@H]2[C@H](COc2ccccc2)C[C@@H]1Cl | 0.0 |
| COC(=O)[C@H]1C[C@H]2CSC[C@@H]2[C@@H](COc2ccccc2)C[C@H]1Cl | 1.4 |
| COC(=O)[C@H]1C[C@H]2CSC[C@H]2[C@@H](COc2ccccc2)C[C@@H]1Cl | 4.5 |
| COC(=O)[C@H]1C[C@@H]2CSC[C@H]2[C@H](COc2ccccc2)C[C@H]1Cl | 9.9 |